Acidities, calculated (gas phase, 298.15 K, from a machine-learned potential, ±0.6 kcal/mol):

FC(F)(F)c1cccc(C=CCS)c1

ion formed: atom; deprotonation enthalpy (kcal/mol)
FC(F)(F)c1cccc(C=CC[S-])c1: S; 343.1

N#CCC=Cc1cccc(C(=O)O)c1

N#CCC=Cc1cccc(C(=O)[O-])c1: O; 335.5
N#C[CH-]C=Cc1cccc(C(=O)O)c1: C; 340.4

N#CCC=Cc1cccc(C2CC2)c1

N#C[CH-]C=Cc1cccc(C2CC2)c1: C; 345.3

N#CCC=Cc1cccc(C=O)c1

N#C[CH-]C=Cc1cccc(C=O)c1: C; 339.5

N#CCC=Cc1cccc(CN)c1

N#C[CH-]C=Cc1cccc(CN)c1: C; 342.9
N#CCC=Cc1cccc(C[NH-])c1: N; 385.4